**Heats of reaction (computed, gas phase, 298.15 K, ±0.02 eV)**

reaction: type; heat of reaction (eV); ΔG (eV)
- CC(C(N)=O)C(=O)O + C (methane) → CC(N)=O (acetamide) + CCC(=O)O (propionic acid): exchange of groups with methane; 0.116; -0.054
- CC(C(N)=O)C(=O)O → CCC(N)=O + O=C=O (carbon dioxide): loss of carbon dioxide; -0.277; -0.785
- CC(C(N)=O)C(=O)O + O (water) → CC(C(=O)O)C(=O)O + N (ammonia): hydrolysis of the C(=O)-N bond; 0.169; 0.186
- CC(C(N)=O)C(=O)O + C (methane) → CC (ethane) + NC(=O)CC(=O)O: exchange of groups with methane; 0.145; 0.098
- CN(C)C(=O)CF + C (methane) → CC(=O)N(C)C + CF (fluoromethane): exchange of groups with methane; 0.062; 0.007
- CN(C)C(=O)CF + O (water) → CNC (dimethylamine) + O=C(O)CF: hydrolysis of the C(=O)-N bond; 0.308; 0.282
- CN(C)C(=O)CF + C (methane) → CCF + CN(C)C=O (N,N-dimethylformamide): exchange of groups with methane; 0.044; -0.024
- CN(C)C(=O)CF + ClCl (chlorine) → CN(C)C(=O)C(F)Cl + Cl (hydrogen chloride): chlorination of a saturated carbon; -1.263; -1.229
- N#CC(N)(Br)CO → N#CC(N)=CO + Br (hydrogen bromide): loss of hydrogen bromide; 0.451; -0.028
- N#CC(N)(Br)CO + C (methane) → CCO (ethanol) + N#CC(N)Br: exchange of groups with methane; 0.296; 0.182
- N#CC(N)(Br)CO → N#CC(N)(Br)C=O + [H][H] (hydrogen): loss of hydrogen from the alcohol; 0.901; 0.513
- N#CC(N)(Br)CO + Cl (hydrogen chloride) → N#CC(N)(Cl)CO + Br (hydrogen bromide): exchange of bromine for chlorine; 0.087; 0.089
- ONc1cn[nH]c1 + ClCl (chlorine) → ONc1cn[nH]c1Cl + Cl (hydrogen chloride): chlorination of the aromatic ring; -1.133; -1.118
- ONc1cn[nH]c1 + O[N+](=O)[O-] (nitric acid) → O=[N+]([O-])c1[nH]ncc1NO + O (water): nitration of the aromatic ring with nitric acid; -1.275; -1.193
- ONc1cn[nH]c1 + O[N+](=O)[O-] (nitric acid) → O=[N+]([O-])c1n[nH]cc1NO + O (water): nitration of the aromatic ring with nitric acid; -1.255; -1.173
- ONc1cn[nH]c1 + ClCl (chlorine) → ONc1c[nH]nc1Cl + Cl (hydrogen chloride): chlorination of the aromatic ring; -1.220; -1.201